# Computed conformers (isolated molecules, atoms numbered as in the SMILES, hydrogens last, ±0.004 eV)

## CC(=O)C/C(O)=C/C1CC1

| conformer | shape | energy above the lowest (eV) |
| --- | --- | --- |
| 1 | C1-C2-C4-C5 -123°; C2-C4-C5-O6 -57°; C4-C5-O6-H16 23°; C5-C7-C8-C9 -142°; hydrogen bond O6-H···O3 1.93 Å | 0.000 |
| 2 | C1-C2-C4-C5 142°; C2-C4-C5-O6 54°; C4-C5-O6-H16 -30°; C5-C7-C8-C9 -148°; hydrogen bond O6-H···O3 1.89 Å | 0.002 |
| 3 | C1-C2-C4-C5 -39°; C2-C4-C5-O6 -60°; C4-C5-O6-H16 178°; C5-C7-C8-C9 127° | 0.049 |
| 4 | C1-C2-C4-C5 39°; C2-C4-C5-O6 62°; C4-C5-O6-H16 178°; C5-C7-C8-C9 126° | 0.050 |
| 5 | C1-C2-C4-C5 127°; C2-C4-C5-O6 56°; C4-C5-O6-H16 -24°; C5-C7-C8-C9 36°; hydrogen bond O6-H···O3 1.90 Å | 0.069 |

## CSC/C=C\c1cccc(CN)c1

| conformer | shape | energy above the lowest (eV) |
| --- | --- | --- |
| 1 | C1-S2-C3-C4 68°; S2-C3-C4-C5 -111°; C4-C5-C6-C7 134°; C9-C10-C11-N12 -130°; C10-C11-N12-H26 65° | 0.000 |
| 2 | C1-S2-C3-C4 -68°; S2-C3-C4-C5 109°; C4-C5-C6-C7 51°; C9-C10-C11-N12 -135°; C10-C11-N12-H26 -178° | 0.012 |
| 3 | C1-S2-C3-C4 -67°; S2-C3-C4-C5 109°; C4-C5-C6-C7 49°; C9-C10-C11-N12 141°; C10-C11-N12-H26 175° | 0.012 |
| 4 | C1-S2-C3-C4 -67°; S2-C3-C4-C5 111°; C4-C5-C6-C7 -132°; C9-C10-C11-N12 -136°; C10-C11-N12-H26 66° | 0.012 |
| 5 | C1-S2-C3-C4 68°; S2-C3-C4-C5 -112°; C4-C5-C6-C7 134°; C9-C10-C11-N12 47°; C10-C11-N12-H26 65° | 0.014 |

## C=C[C@@H]1CCN[C@@H]2SCCCNC[C@@H]12

| conformer | shape | energy above the lowest (eV) |
| --- | --- | --- |
| 1 | C1-C2-C3-C4 -113°; C2 on C3 equatorial; S8 on C7 equatorial; C13 on C14 equatorial | 0.000 |
| 2 | C1-C2-C3-C4 110°; C2 on C3 equatorial; S8 on C7 equatorial; C13 on C14 equatorial | 0.029 |
| 3 | C1-C2-C3-C4 -115°; C2 on C3 equatorial; S8 on C7 equatorial; C13 on C14 equatorial | 0.055 |
| 4 | C1-C2-C3-C4 -112°; C2 on C3 equatorial; S8 on C7 equatorial; C13 on C14 equatorial | 0.075 |
| 5 | C1-C2-C3-C4 4°; C2 on C3 equatorial; S8 on C7 equatorial; C13 on C14 equatorial | 0.100 |